Tautomeric equilibria (computed, isolated molecules, 298.15 K, machine-learned potential, ±0.4 kcal/mol)

| tautomer A | tautomer B | ΔH (A to B) (kcal/mol) | ΔG (A to B) (kcal/mol) |
| --- | --- | --- | --- |
| CCc1cc(CO)n[nH]1 | CCc1cc(CO)[nH]n1 | 0.4 | 0.5 |
| CCc1cc(Cl)n[nH]1 | CCc1cc(Cl)[nH]n1 | 0.9 | 0.9 |
| CCc1cc(F)n[nH]1 | CCc1cc(F)[nH]n1 | 3.1 | 3.1 |
| CCc1cc(N)[nH]n1 | CCc1cc(N)n[nH]1 | -2.0 | -1.7 |
| CCc1cc(=N)[nH][nH]1 | CCc1cc(N)n[nH]1 | -19.8 | -20.3 |
| CCC1=NN=C(N)C1 | CCc1cc(N)n[nH]1 | -13.1 | -13.3 |
| CCC1=NNC(=N)C1 | CCc1cc(N)n[nH]1 | -13.0 | -13.2 |
| CCC1=NN=C(NC(C)=O)C1 | CCc1cc(NC(C)=O)n[nH]1 | -14.4 | -14.4 |
| CCc1cc(NC(C)=O)[nH]n1 | CCc1cc(NC(C)=O)n[nH]1 | -0.3 | -0.6 |
| CC=C1C=C(N=C(C)O)NN1 | CCc1cc(NC(C)=O)n[nH]1 | -40.3 | -41.2 |
| CCC1=NNC(=NC(C)=O)C1 | CCc1cc(NC(C)=O)n[nH]1 | -13.4 | -14.1 |
| CCc1cc(=O)[nH][nH]1 | CCc1cc(O)[nH]n1 | -2.4 | -2.9 |
| CCC1=NNC(=O)C1 | CCc1cc(O)[nH]n1 | 4.0 | 4.0 |
| CCc1cc(O)n[nH]1 | CCc1cc(O)[nH]n1 | 3.4 | 3.2 |
| CCC1=NN=C(O)C1 | CCc1cc(O)[nH]n1 | -10.1 | -10.4 |
| CCC1=NN=C(O)C1 | CCc1cc(O)n[nH]1 | -13.5 | -13.6 |
| CCc1cc(=O)[nH][nH]1 | CCc1cc(O)n[nH]1 | -5.8 | -6.1 |
| CCc1cc(O)[nH]n1 | CCc1cc(O)n[nH]1 | -3.4 | -3.2 |
| CCC1=NNC(=O)C1 | CCc1cc(O)n[nH]1 | 0.6 | 0.8 |
| CCc1cc(OC(C)=O)n[nH]1 | CCc1cc(OC(C)=O)[nH]n1 | 0.4 | 0.5 |
| C=C(O)Oc1cc(CC)[nH]n1 | CCc1cc(OC(C)=O)[nH]n1 | -22.4 | -23.2 |
| C=C(O)Oc1cc(CC)n[nH]1 | CCc1cc(OC(C)=O)[nH]n1 | -26.2 | -26.2 |